# Calculated conformers (gas phase, atoms numbered as in the SMILES, hydrogens last, from a machine-learned potential, ±0.1 kcal/mol)

## C=C(C)/C=C/c1cccs1

| conformer | shape | ΔE (kcal/mol) |
| --- | --- | --- |
| 1 | C1-C2-C4-C5 -180°; C4-C5-C6-C7 180° | 0.00 |
| 2 | C1-C2-C4-C5 -180°; C4-C5-C6-C7 0° | 1.08 |
| 3 | C1-C2-C4-C5 33°; C4-C5-C6-C7 -175° | 3.15 |
| 4 | C1-C2-C4-C5 35°; C4-C5-C6-C7 10° | 4.27 |

## O=C=C/C=C/C1CCC1

| conformer | shape | ΔE (kcal/mol) |
| --- | --- | --- |
| 1 | C2-C3-C4-C5 179°; C4-C5-C6-C7 -128° | 0.00 |
| 2 | C2-C3-C4-C5 180°; C4-C5-C6-C7 -132° | 1.21 |
| 3 | C2-C3-C4-C5 -8°; C4-C5-C6-C7 -127° | 1.47 |
| 4 | C2-C3-C4-C5 -180°; C4-C5-C6-C7 53° | 2.04 |
| 5 | C2-C3-C4-C5 0°; C4-C5-C6-C7 53° | 3.61 |

## N#CCC(=O)[C@@H](O)C(F)(F)F

| conformer | shape | ΔE (kcal/mol) |
| --- | --- | --- |
| 1 | C2-C3-C4-O5 138°; C3-C4-C6-O7 173°; C4-C6-O7-H15 13°; C4-C6-C8-F9 65°; hydrogen bond O7-H···O5 2.02 Å | 0.00 |
| 2 | C2-C3-C4-O5 15°; C3-C4-C6-O7 179°; C4-C6-O7-H15 5°; C4-C6-C8-F9 -52°; hydrogen bond O7-H···O5 1.98 Å | 0.75 |